Computed reaction thermochemistry (isolated molecules, 298.15 K, ±3 kJ/mol)

reaction: ΔH (kJ/mol)
C#Cc1cccc(NCCO)c1 + chlorine, ClCl = C#Cc1cc(Cl)cc(NCCO)c1 + hydrogen chloride, Cl: -123
C#Cc1cccc(NCN(C)C)c1 + chlorine, ClCl = C#Cc1cccc(NCN(C)CCl)c1 + hydrogen chloride, Cl: -139
C#Cc1cccc(NCO)c1 + hydrogen, [H][H] = C=Cc1cccc(NCO)c1: -171
C#Cc1cccc(NCOC(C)=O)c1 + chlorine, ClCl = C#Cc1cccc(NCOC(=O)CCl)c1 + hydrogen chloride, Cl: -96